Geometry of COc1ccc(/C=C/C=N/C(F)(F)F)cc1, C11H10F3NO (calculated, isolated molecules, Å, at the energy minimum)

Rotational constants (GHz): 2.518, 0.131, 0.128

26
COc1ccc(/C=C/C=N/C(F)(F)F)cc1 C11H10F3NO
H 1.681 -1.772 0.624
F 6.178 -2.239 -0.480
C -0.949 1.310 -0.455
H -2.956 -1.754 0.718
H 3.825 0.323 -0.186
H 1.651 1.113 -0.428
F 5.998 -0.135 -0.088
N 4.262 -1.588 0.490
C -0.999 -0.936 0.380
O -4.409 0.178 0.023
H -4.896 2.184 0.237
C -0.253 0.175 -0.046
C 1.202 0.187 -0.079
C 2.033 -0.813 0.268
H -4.911 1.566 -1.435
F 6.242 -1.508 1.546
C -3.058 0.248 -0.024
H -0.394 2.178 -0.787
C -2.340 1.361 -0.450
C 3.464 -0.641 0.171
H -6.178 1.072 -0.291
H -0.496 -1.836 0.705
C -2.377 -0.903 0.392
H -2.840 2.260 -0.775
C -5.129 1.325 -0.394
C 5.648 -1.354 0.363